## Proton affinities, calculated (gas phase, 298.15 K, machine-learned potential, ±0.02 eV)

### C#Cc1coc(CO)n1

| ion formed | atom | proton affinity (eV) |
| --- | --- | --- |
| C#Cc1coc(CO)[nH+]1 | N | 9.373 |

### C#Cc1coc(Cc2ccccc2)n1

| ion formed | atom | proton affinity (eV) |
| --- | --- | --- |
| C#Cc1coc(Cc2ccccc2)[nH+]1 | N | 9.593 |

### C#Cc1coc(N(C)C)n1

| ion formed | atom | proton affinity (eV) |
| --- | --- | --- |
| C#Cc1coc(N(C)C)[nH+]1 | N | 9.822 |
| C#Cc1coc([NH+](C)C)n1 | N | 8.990 |

### C#Cc1coc([N+](=O)[O-])n1

| ion formed | atom | proton affinity (eV) |
| --- | --- | --- |
| C#Cc1coc([N+](=O)[O-])[nH+]1 | N | 8.441 |

### C#Cc1cocn1

| ion formed | atom | proton affinity (eV) |
| --- | --- | --- |
| C#Cc1coc[nH+]1 | N | 9.036 |

### C#Cc1nc(-c2ccccc2)co1

| ion formed | atom | proton affinity (eV) |
| --- | --- | --- |
| C#Cc1[nH+]c(-c2ccccc2)co1 | N | 9.373 |

### C#Cc1nc(C#N)co1

| ion formed | atom | proton affinity (eV) |
| --- | --- | --- |
| C#Cc1[nH+]c(C#N)co1 | N | 8.582 |
| C#Cc1nc(C#[NH+])co1 | N | 8.099 |

### C#Cc1nc(C(=O)O)co1

| ion formed | atom | proton affinity (eV) |
| --- | --- | --- |
| C#Cc1[nH+]c(C(=O)O)co1 | N | 9.060 |
| C#Cc1nc(C(O)=[OH+])co1 | O | 8.589 |
| C#Cc1nc(C(=O)[OH2+])co1 | O | 7.714 |

### C#Cc1nc(C(=O)OC)co1

| ion formed | atom | proton affinity (eV) |
| --- | --- | --- |
| C#Cc1[nH+]c(C(=O)OC)co1 | N | 9.227 |
| C#Cc1nc(C(=[OH+])OC)co1 | O | 8.881 |
| C#Cc1nc(C(=O)[OH+]C)co1 | O | 8.077 |

### C#Cc1nc(C(C)(C)C)co1

| ion formed | atom | proton affinity (eV) |
| --- | --- | --- |
| C#Cc1[nH+]c(C(C)(C)C)co1 | N | 9.446 |

### C#Cc1nc(C(F)(F)F)co1

| ion formed | atom | proton affinity (eV) |
| --- | --- | --- |
| C#Cc1[nH+]c(C(F)(F)F)co1 | N | 8.721 |

### C#Cc1nc(C(N)=O)co1

| ion formed | atom | proton affinity (eV) |
| --- | --- | --- |
| C#Cc1[nH+]c(C(N)=O)co1 | N | 9.053 |
| C#Cc1nc(C(N)=[OH+])co1 | O | 9.049 |